Bond lengths and angles, computed (isolated molecules, atoms numbered as in the SMILES, hydrogens last)

NCC(=O)SCC(F)(F)F:

bond,length (Å)
N1-C2,1.443
C2-C3,1.522
C3=O4,1.202
C3-S5,1.790
S5-C6,1.794
C6-C7,1.509
C7-F8,1.338
C7-F9,1.333
C7-F10,1.337

angle,value (degrees)
N1-C2-C3,115.1
C2-C3-O4,124.0
C2-C3-S5,112.5
O4-C3-S5,123.5
C3-S5-C6,98.9
S5-C6-C7,112.7
C6-C7-F8,109.9
C6-C7-F9,112.3
C6-C7-F10,111.9
F8-C7-F9,107.6
F8-C7-F10,107.3
F9-C7-F10,107.5

COC(=O)N1CC[C@@H](Cc2ccccc2)C1:

bond,length (Å)
C1-O2,1.428
O2-C3,1.354
C3=O4,1.214
C3-N5,1.346
N5-C6,1.461
C6-C7,1.525
C7-C8,1.530
C8-C9,1.525
C9-C10,1.504
C10:C11,1.396
C11:C12,1.390
C12:C13,1.391
C13:C14,1.390
C14:C15,1.392
C8-C16,1.527
C16-N5,1.455
C15:C10,1.394

angle,value (degrees)
C1-O2-C3,113.6
O2-C3-O4,123.9
O2-C3-N5,111.1
O4-C3-N5,125.0
C3-N5-C6,125.8
C3-N5-C16,121.0
C6-N5-C16,113.2
N5-C6-C7,102.4
C6-C7-C8,103.4
C7-C8-C9,114.8
C7-C8-C16,102.6
C9-C8-C16,113.4
C8-C9-C10,112.3
C9-C10-C11,120.3

CCNC(=O)[C@@H](N)Cl:

bond,length (Å)
C1-C2,1.519
C2-N3,1.455
N3-C4,1.346
C4=O5,1.217
C4-C6,1.526
C6-N7,1.396
C6-Cl8,1.862

angle,value (degrees)
C1-C2-N3,112.2
C2-N3-C4,121.0
N3-C4-O5,124.0
N3-C4-C6,115.3
O5-C4-C6,120.7
C4-C6-N7,109.4
C4-C6-Cl8,104.8
N7-C6-Cl8,114.9

O=C(NCCO)OCCO:

bond,length (Å)
O1=C2,1.217
C2-N3,1.349
N3-C4,1.452
C4-C5,1.517
C5-O6,1.417
C2-O7,1.342
O7-C8,1.443
C8-C9,1.517
C9-O10,1.406

angle,value (degrees)
O1-C2-N3,124.0
O1-C2-O7,124.9
N3-C2-O7,111.0
C2-N3-C4,121.0
N3-C4-C5,111.8
C4-C5-O6,111.7
C2-O7-C8,116.7
O7-C8-C9,114.1
C8-C9-O10,114.4

CN(C)c1cc(N)on1:

bond,length (Å)
C1-N2,1.449
N2-C3,1.452
N2-C4,1.377
C4:C5,1.428
C5:C6,1.358
C6-N7,1.374
C6:O8,1.332
O8:N9,1.420
N9:C4,1.316

angle,value (degrees)
C1-N2-C3,114.2
C1-N2-C4,116.2
C3-N2-C4,115.3
N2-C4-C5,126.8
N2-C4-N9,120.7
C5-C4-N9,112.5
C4-C5-C6,102.9
C5-C6-N7,133.1
C5-C6-O8,111.4
N7-C6-O8,115.5
C6-O8-N9,108.6
O8-N9-C4,104.6